Effects of one substituent (computed, gas phase, 298.15 K, ±2 kJ/mol):

Bond dissociation enthalpy:

substituent: molecule | product | bond dissociation enthalpy (kJ/mol)
ethynyl: C#Cc1ccc2cc([N+](=O)[O-])oc2c1 | C#Cc1ccc2[c]c([N+](=O)[O-])oc2c1 + [H] | 512
methoxycarbonyl: COC(=O)c1ccc2cc([N+](=O)[O-])oc2c1 | COC(=O)c1ccc2[c]c([N+](=O)[O-])oc2c1 + [H] | 512
acetamido: CC(=O)Nc1ccc2cc([N+](=O)[O-])oc2c1 | CC(=O)Nc1ccc2[c]c([N+](=O)[O-])oc2c1 + [H] | 511
cyclopropyl: O=[N+]([O-])c1cc2ccc(C3CC3)cc2o1 | O=[N+]([O-])c1[c]c2ccc(C3CC3)cc2o1 + [H] | 511
mercapto: O=[N+]([O-])c1cc2ccc(S)cc2o1 | O=[N+]([O-])c1[c]c2ccc(S)cc2o1 + [H] | 511

Deprotonation enthalpy:

substituent: molecule | product | deprotonation enthalpy (kJ/mol)
carboxy: O=Cc1cccc(C(=O)NCC(=O)O)c1 | O=Cc1cccc(C(=O)N[CH-]C(=O)O)c1 | 1458
formyl: O=CCNC(=O)c1cccc(C=O)c1 | O=C[CH-]NC(=O)c1cccc(C=O)c1 | 1431
cyano: N#CCNC(=O)c1cccc(C=O)c1 | N#C[CH-]NC(=O)c1cccc(C=O)c1 | 1478
acetyl: CC(=O)CNC(=O)c1cccc(C=O)c1 | CC(=O)[CH-]NC(=O)c1cccc(C=O)c1 | 1443
methoxycarbonyl: COC(=O)CNC(=O)c1cccc(C=O)c1 | COC(=O)[CH-]NC(=O)c1cccc(C=O)c1 | 1471

Proton affinity:

substituent: molecule | product | proton affinity (kJ/mol)
tert-butyl: C=CCCNC(=O)C(N)C(C)(C)C | C=CCCNC(=[OH+])C(N)C(C)(C)C | 950
ethynyl: C#CC(N)C(=O)NCCC=C | C#CC(N)C(=[OH+])NCCC=C | 939
methyl: C=CCCNC(=O)C(C)N | C=CCCNC(=[OH+])C(C)N | 944
chloro: C=CCCNC(=O)C(N)Cl | C=CCCNC(=[OH+])C(N)Cl | 905
cyclopropyl: C=CCCNC(=O)C(N)C1CC1 | C=CCCNC(=[OH+])C(N)C1CC1 | 954